# Computed heats of reaction (gas phase, 298.15 K, ±0.6 kcal/mol)

| reaction | ΔH (kcal/mol) | Gibbs energy of reaction (kcal/mol) |
| --- | --- | --- |
| CC(=O)NCNCCl + O (water) ⇌ CC(=O)NCNCO + Cl (hydrogen chloride) | 3.9 | 5.0 |
| CC(=O)NCNCCl + O (water) ⇌ CC(=O)O (acetic acid) + NCNCCl | 6.4 | 4.9 |
| CC(=O)NCNCCl + ClCl (chlorine) ⇌ O=C(CCl)NCNCCl + Cl (hydrogen chloride) | -26.1 | -24.9 |
| CC(=O)NCNCCl + ClCl (chlorine) ⇌ CC(=O)NC(Cl)NCCl + Cl (hydrogen chloride) | -28.3 | -27.9 |